# Reaction enthalpies from bond strengths (calculated, gas phase, 298.15 K, bond dissociation enthalpies in kcal/mol, ±0.5 kcal/mol)

Cc1cccc(NCC(=O)O)c1 + chlorine, ClCl -> hydrogen chloride, Cl + Cc1cc(NCC(=O)O)ccc1Cl
Broken: H-C in Cc1cccc(NCC(=O)O)c1 113.6, Cl-Cl in chlorine, ClCl 57.8
Formed: H-Cl in hydrogen chloride, Cl 103.0, C-Cl in Cc1cc(NCC(=O)O)ccc1Cl 98.5
ΔH = 171.4 - 201.5 = -30.1 kcal/mol

CC(C)(C)CC(O)CCN + hydrogen, [H][H] -> water, O + CC(C)(C)CCCCN
Broken: O-C in CC(C)(C)CC(O)CCN 97.4, H-H in hydrogen, [H][H] 104.1
Formed: O-H in water, O 118.6, C-H in CC(C)(C)CCCCN 98.1
ΔH = 201.5 - 216.7 = -15.2 kcal/mol

C#CC(C=C)C=O + ammonia, N -> formamide, NC=O + allylacetylene, C#CCC=C
Broken: C-C in C#CC(C=C)C=O 60.0, N-H in ammonia, N 107.2
Formed: C-N in formamide, NC=O 99.4, C-H in allylacetylene, C#CCC=C 79.0
ΔH = 167.2 - 178.4 = -11.2 kcal/mol

COC(=O)CNCC(C)C + hydrogen, [H][H] -> methane, C + CCCNCC(=O)OC
Broken: C-C in COC(=O)CNCC(C)C 88.7, H-H in hydrogen, [H][H] 104.1
Formed: C-H in methane, C 104.7, C-H in CCCNCC(=O)OC 98.8
ΔH = 192.8 - 203.5 = -10.7 kcal/mol